Relaxed molecules, calculated positions (Å). Atoms in no particular order

25
C10H12N2O
H 1.16 -2.39 3.03
C -0.36 1.04 0.17
C 0.12 0.27 -2.06
H -0.67 -1.12 3.85
C -1.35 -0.47 1.93
C 1.07 1.67 -3.71
H -0.40 -1.76 -2.47
C -0.87 -1.21 -0.44
N 0.43 -2.10 2.40
N 1.46 1.10 3.27
H -2.07 -1.29 1.92
H 0.30 2.45 -3.61
H 1.36 1.58 -4.75
O 0.56 0.41 -3.33
C -0.22 -0.90 2.89
H -1.26 -2.19 -0.19
H 0.51 2.27 -1.35
H 0.86 -1.92 1.50
H -0.34 1.84 0.90
H 1.94 1.95 -3.11
C -0.39 -0.98 -1.72
C 0.13 1.29 -1.11
C 0.71 0.23 3.10
H -1.83 0.41 2.33
C -0.86 -0.20 0.53

Bonds of each atom but hydrogen, with their lengths:
C2: H19 1.08, C22 1.39, C25 1.38
C3: O14 1.35, C21 1.39, C22 1.39
C5: H11 1.09, C15 1.54, H24 1.08, C25 1.51
C6: H12 1.10, H13 1.08, O14 1.41, H20 1.09
C8: H16 1.08, C21 1.39, C25 1.40
N9: H1 1.01, C15 1.45, H18 1.01
N10: C23 1.16
O14: C3 1.35, C6 1.41
C15: H4 1.08, C5 1.54, N9 1.45, C23 1.48
C21: C3 1.39, H7 1.08, C8 1.39
C22: C2 1.39, C3 1.39, H17 1.08
C23: N10 1.16, C15 1.48
C25: C2 1.38, C5 1.51, C8 1.40

Triple bond: N10#C23
Aromatic bonds: C2:C22, C2:C25, C3:C21, C3:C22, C8:C21, C8:C25

SMILES: COc1ccc(C[C@@H](N)C#N)cc1

Atoms in the order of the SMILES: C6, O14, C3, C22, C2, C25, C5, C15, N9, C23, N10, C8, C21

17
C7H10
H 0.34 3.59 0.26
C 0.68 0.87 0.33
H -2.37 -0.75 -0.36
H -0.67 1.30 2.02
H -0.79 3.70 1.72
H 1.48 -2.81 -0.91
H -0.10 -3.55 -1.18
H 0.27 -2.80 0.38
C -0.20 3.09 1.06
C -0.12 1.77 1.22
C -1.30 -0.72 -0.52
C -0.13 -1.39 -1.19
C -0.15 -0.17 -0.31
H 1.19 1.45 -0.44
C 0.41 -2.71 -0.70
H -0.01 -1.24 -2.26
H 1.46 0.37 0.91

Bonds of each atom but hydrogen, with their lengths:
C2: C10 1.50, C13 1.48, H14 1.09, H17 1.09
C9: H1 1.09, H5 1.08, C10 1.33
C10: C2 1.50, H4 1.08, C9 1.33
C11: H3 1.08, C12 1.51, C13 1.29
C12: C11 1.51, C13 1.50, C15 1.51, H16 1.09
C13: C2 1.48, C11 1.29, C12 1.50
C15: H6 1.09, H7 1.09, H8 1.09, C12 1.51

Double bonds: C9=C10, C11=C13

SMILES: C=CCC1=C[C@@H]1C

Atoms in the order of the SMILES: C9, C10, C2, C13, C11, C12, C15

18
C5H10BrFO
H -2.67 0.06 2.45
H 0.68 -1.47 -0.94
O -1.10 0.30 1.20
H 0.70 1.07 1.84
C 0.75 0.58 -0.26
C 0.31 0.30 1.16
H 1.84 0.65 -0.29
H -1.26 -0.95 2.85
H 0.70 -0.67 1.49
H -1.23 0.79 3.21
H 0.35 1.55 -0.56
H -0.82 -0.57 -1.19
C 0.68 -0.20 -2.63
F 2.05 -0.14 -2.73
H 0.28 0.74 -3.01
C -1.58 0.04 2.50
C 0.27 -0.50 -1.22
Br 0.05 -1.57 -3.86

Bonds of each atom but hydrogen, with their lengths:
O3: C6 1.41, C16 1.41
C5: C6 1.51, H7 1.09, H11 1.09, C17 1.52
C6: O3 1.41, H4 1.10, C5 1.51, H9 1.10
C13: F14 1.37, H15 1.09, C17 1.50, Br18 1.95
F14: C13 1.37
C16: H1 1.09, O3 1.41, H8 1.10, H10 1.09
C17: H2 1.09, C5 1.52, H12 1.09, C13 1.50
Br18: C13 1.95

SMILES: COCCC[C@@H](F)Br

Atoms in the order of the SMILES: C16, O3, C6, C5, C17, C13, F14, Br18

26
C11H10F3NO
N -1.12 2.32 0.62
C -1.00 -0.63 0.64
H 0.30 -4.65 0.24
H -1.78 -2.58 1.07
H -0.87 1.11 -1.89
C -0.51 1.96 -1.32
F 1.50 2.09 -2.52
C -0.89 -1.99 0.89
H 0.98 2.11 0.31
C -1.61 2.74 -0.58
H -1.37 2.59 1.56
C 1.38 -0.47 0.47
H 1.46 -4.36 1.53
O -2.53 3.44 -0.90
C 0.47 -4.09 1.17
C 0.13 0.15 0.43
F 0.83 3.88 -1.54
H -0.26 -4.43 1.89
C 0.41 2.79 -2.18
F -0.18 3.18 -3.31
H 2.47 -2.29 0.75
H 2.28 0.13 0.31
C 0.36 -2.61 0.93
C 1.49 -1.83 0.72
C 0.04 1.60 0.09
H -1.98 -0.16 0.62

Bonds of each atom but hydrogen, with their lengths:
N1: C10 1.36, H11 1.01, C25 1.46
C2: C8 1.39, C16 1.39, H26 1.09
C6: H5 1.08, C10 1.54, C19 1.51, C25 1.56
F7: C19 1.34
C8: C2 1.39, H4 1.08, C23 1.40
C10: N1 1.36, C6 1.54, O14 1.20
C12: C16 1.40, H22 1.09, C24 1.39
O14: C10 1.20
C15: H3 1.10, H13 1.09, H18 1.08, C23 1.50
C16: C2 1.39, C12 1.40, C25 1.49
F17: C19 1.33
C19: C6 1.51, F7 1.34, F17 1.33, F20 1.33
F20: C19 1.33
C23: C8 1.40, C15 1.50, C24 1.39
C24: C12 1.39, H21 1.08, C23 1.39
C25: N1 1.46, C6 1.56, H9 1.09, C16 1.49

Double bond: C10=O14
Aromatic bonds: C2:C8, C2:C16, C8:C23, C12:C16, C12:C24, C23:C24

SMILES: Cc1ccc([C@@H]2NC(=O)[C@H]2C(F)(F)F)cc1

Atoms in the order of the SMILES: C15, C23, C24, C12, C16, C25, N1, C10, O14, C6, C19, F7, F20, F17, C2, C8